## Computed enthalpies of isomers (isolated molecules, 298.15 K)

### C16H14FN (±0.012 eV)

isomer	relative enthalpy (eV)
Fc1ccc(/C=C(\c2ccncc2)C2CC2)cc1	0.000
Fc1ccc(/C=C(/c2ccncc2)C2CC2)cc1	0.001

### C10H10N6O2S (±0.04 eV)

isomer	relative enthalpy (eV)
CNc1nc[nH]c1S(=O)(=O)c1ccc2n[nH]cc2n1	0.000
N#C[C@@H](O)[C@@H](CCc1nc[nH]n1)C(=O)c1csnn1	0.218